**Enthalpies of isomers, calculated (isolated molecules, 298.15 K)**

C7H9N (±0.18 kcal/mol):

| isomer | relative enthalpy (kcal/mol) |
| --- | --- |
| C/C(=C\C#N)C1CC1 | 0.0 |
| C/C(=C/C#N)C1CC1 | 1.2 |

C12H10N2O4 (±0.3 kcal/mol):

| isomer | relative enthalpy (kcal/mol) |
| --- | --- |
| N#CC/C(O)=C/C(=O)Cc1ccc([N+](=O)[O-])cc1 | 0.0 |
| N#CC/C(O)=C\C(=O)Cc1ccc([N+](=O)[O-])cc1 | 9.5 |

C8H5F3N2O (±0.6 kcal/mol):

| isomer | relative enthalpy (kcal/mol) |
| --- | --- |
| Oc1cc(C(F)(F)F)c2nc[nH]c2c1 | 0.0 |
| FC(F)(F)Oc1ccc2[nH]ccc2n1 | 4.9 |
| FC(F)(F)Oc1[nH]cc2cnccc12 | 22.0 |
| FC(F)(F)Oc1cccc2c[nH]nc12 | 23.0 |
| FC(F)(F)Oc1[nH]nc2ccccc12 | 25.1 |
| C#Cn1ccc(/C=N\OC(F)(F)F)c1 | 98.1 |

C9H11NO2 (±0.5 kcal/mol):

| isomer | relative enthalpy (kcal/mol) |
| --- | --- |
| CC(=O)Nc1cccc(CO)c1 | 0.0 |
| COC(=O)c1ccc(CN)cc1 | 3.8 |
| CC(C)c1ccc([N+](=O)[O-])cc1 | 63.8 |
| CC(C)c1ccc(ON=O)cc1 | 65.1 |

C6H14BNO4 (±0.2 kcal/mol):

| isomer | relative enthalpy (kcal/mol) |
| --- | --- |
| CO/C(CCCO)=N/CB(O)O | 0.0 |
| CO/C(CCCO)=N\CB(O)O | 5.8 |

C10H12O4 (±0.2 kcal/mol):

| isomer | relative enthalpy (kcal/mol) |
| --- | --- |
| COC[C@@H]1C(=O)OC[C@H]1c1ccco1 | 0.0 |
| COC[C@@H]1C(=O)OC[C@@H]1c1ccco1 | 1.4 |